## Bond lengths and angles, computed (gas phase, atoms numbered as in the SMILES, hydrogens last)

### CC[C@@H]1CCC[C@H](S)[C@@]1(C#N)[N+](=O)[O-]

| bond | length (Å) |
| --- | --- |
| C1-C2 | 1.523 |
| C2-C3 | 1.528 |
| C3-C4 | 1.528 |
| C4-C5 | 1.524 |
| C5-C6 | 1.524 |
| C6-C7 | 1.524 |
| C7-S8 | 1.811 |
| C7-C9 | 1.541 |
| C9-C10 | 1.466 |
| C10#N11 | 1.156 |
| C9-N12 | 1.523 |
| N12=O13 | 1.219 |
| N12-O14 | 1.214 |
| C9-C3 | 1.546 |

| angle | value (degrees) |
| --- | --- |
| C1-C2-C3 | 112.8 |
| C2-C3-C4 | 113.0 |
| C2-C3-C9 | 111.9 |
| C4-C3-C9 | 109.0 |
| C3-C4-C5 | 112.0 |
| C4-C5-C6 | 111.4 |
| C5-C6-C7 | 111.0 |
| C6-C7-S8 | 113.3 |
| C6-C7-C9 | 110.4 |
| S8-C7-C9 | 112.7 |
| C7-C9-C10 | 110.2 |
| C7-C9-N12 | 108.3 |
| C7-C9-C3 | 111.3 |
| C10-C9-N12 | 108.3 |

### CC[C@@H]1CCC[C@H](S)[C@]1(C#N)[N+](=O)[O-]

| bond | length (Å) |
| --- | --- |
| C1-C2 | 1.523 |
| C2-C3 | 1.530 |
| C3-C4 | 1.527 |
| C4-C5 | 1.522 |
| C5-C6 | 1.523 |
| C6-C7 | 1.525 |
| C7-S8 | 1.815 |
| C7-C9 | 1.547 |
| C9-C10 | 1.469 |
| C10#N11 | 1.156 |
| C9-N12 | 1.522 |
| N12=O13 | 1.215 |
| N12-O14 | 1.219 |
| C9-C3 | 1.552 |

| angle | value (degrees) |
| --- | --- |
| C1-C2-C3 | 112.9 |
| C2-C3-C4 | 113.2 |
| C2-C3-C9 | 111.0 |
| C4-C3-C9 | 112.3 |
| C3-C4-C5 | 112.1 |
| C4-C5-C6 | 111.5 |
| C5-C6-C7 | 110.7 |
| C6-C7-S8 | 108.8 |
| C6-C7-C9 | 114.0 |
| S8-C7-C9 | 112.6 |
| C7-C9-C10 | 108.0 |
| C7-C9-N12 | 110.7 |
| C7-C9-C3 | 112.8 |
| C10-C9-N12 | 107.2 |

### CC[C@@H]1CCC[C@@]1(/C=N/[C@H]1CCC[C@H](S(C)(=O)=O)CS1)C(F)(F)F

| bond | length (Å) |
| --- | --- |
| C1-C2 | 1.524 |
| C2-C3 | 1.524 |
| C3-C4 | 1.532 |
| C4-C5 | 1.538 |
| C5-C6 | 1.541 |
| C6-C7 | 1.537 |
| C7-C8 | 1.509 |
| C8=N9 | 1.269 |
| N9-C10 | 1.453 |
| C10-C11 | 1.521 |
| C11-C12 | 1.530 |
| C12-C13 | 1.529 |
| C13-C14 | 1.524 |
| C14-S15 | 1.799 |
| S15-C16 | 1.768 |
| S15=O17 | 1.436 |
| S15=O18 | 1.436 |
| C14-C19 | 1.530 |
| C19-S20 | 1.805 |
| C7-C21 | 1.518 |
| C21-F22 | 1.344 |
| C21-F23 | 1.339 |
| C21-F24 | 1.337 |
| C7-C3 | 1.556 |
| S20-C10 | 1.826 |

| angle | value (degrees) |
| --- | --- |
| C1-C2-C3 | 112.0 |
| C2-C3-C4 | 113.7 |
| C2-C3-C7 | 116.8 |
| C4-C3-C7 | 102.2 |
| C3-C4-C5 | 106.1 |
| C4-C5-C6 | 106.2 |
| C5-C6-C7 | 105.8 |
| C6-C7-C8 | 112.1 |
| C6-C7-C21 | 110.5 |
| C6-C7-C3 | 103.1 |
| C8-C7-C21 | 108.3 |
| C8-C7-C3 | 110.2 |
| C21-C7-C3 | 112.6 |
| C7-C8-N9 | 120.9 |